## Geometry, computed (gas phase, Å, at the energy minimum)

29
C10H18O
H 2.607 0.663 -1.390
H 0.438 -2.046 4.068
C 1.201 -0.831 -0.704
H -1.456 1.384 -2.573
H -2.037 -0.932 -1.889
H 0.790 2.289 -2.177
H -0.600 2.025 -0.001
C -0.309 -1.056 -0.586
H 1.698 -1.121 0.224
H 1.389 -0.633 3.556
C -0.981 -0.651 -1.898
H 0.914 0.810 -3.117
H -0.209 -0.406 4.299
H -0.924 0.772 2.359
C 0.380 -1.050 3.638
H -0.515 -1.099 -2.777
C -0.818 0.871 -1.853
H -2.249 1.539 -0.344
C -0.335 0.087 1.735
H 1.575 -1.504 -1.481
C 1.567 0.613 -1.063
C -1.013 -0.104 0.399
H 1.504 1.235 -0.169
H 0.662 0.529 1.617
H -0.496 -2.096 -0.316
H -1.995 -0.536 0.606
C 0.649 1.206 -2.134
C -1.211 1.212 -0.399
O -0.226 -1.168 2.373
SMILES: COC[C@H]1C[C@H]2CCC[C@@H]1C2